Calculated positions (Å) and forces (eV/Å, ±0.009), one bond to hydrogen stretched or pressed. Atoms in the order of the SMILES, hydrogens last

molecule,bond,relaxed length (Å),length (Å),"force on H, away from its neighbour (eV/Å)",energy above the relaxed shape (eV)
COC(=O)/C=C(/O)CC(=O)O,C8–H17,1.084,0.954,6.565,0.375

COC(=O)/C=C(/O)CC(=O)O

Positions:
C1 2.784 1.948 -1.667
O2 2.384 1.373 -0.422
C3 1.253 0.643 -0.482
O4 0.638 0.490 -1.516
C5 0.933 0.110 0.839
C6 -0.153 -0.629 1.127
O7 -0.299 -1.083 2.383
C8 -1.190 -1.046 0.119
C9 -2.583 -1.147 0.669
O10 -2.871 -1.423 1.813
O11 -3.511 -0.944 -0.268
H12 2.952 1.173 -2.409
H13 3.703 2.483 -1.455
H14 2.020 2.630 -2.033
H15 1.625 0.329 1.638
H16 -1.216 -1.385 2.496
H17 -1.164 -0.475 -0.645
H18 -0.939 -2.050 -0.239
H19 -4.371 -1.076 0.155

Forces:
C1 -0.002 0.034 0.008
O2 0.003 -0.009 0.026
C3 0.016 0.009 -0.025
O4 -0.056 -0.043 0.025
C5 -0.006 0.011 0.017
C6 0.008 -0.059 0.107
O7 0.037 0.004 -0.005
C8 -0.110 -3.757 4.981
C9 -0.028 -0.060 0.080
O10 -0.010 0.003 -0.006
O11 -0.005 0.000 -0.001
H12 0.003 -0.011 -0.009
H13 -0.002 -0.006 -0.008
H14 0.005 -0.010 -0.003
H15 -0.012 -0.002 -0.003
H16 -0.008 -0.002 0.004
H17 0.130 3.943 -5.248
H18 -0.002 -0.060 0.078
H19 0.041 0.015 -0.017